**Conformers (calculated, gas phase, atoms numbered as in the SMILES, hydrogens last, ±0.004 eV)**

C(=N/[C@H]1OCCS1)/[C@H]1CN[C@H]2NCCC[C@@H]2C1:

| conformer | shape | relative energy (eV) |
| --- | --- | --- |
| 1 | C1-N2-C3-O4 162°; N2-C1-C8-C9 150°; C1 on C8 axial; N12 on C11 equatorial; C15 on C16 equatorial; N10 on C11 equatorial; C17 on C16 equatorial | 0.000 |
| 2 | C1-N2-C3-O4 -15°; N2-C1-C8-C9 165°; C1 on C8 axial; N12 on C11 equatorial; C15 on C16 equatorial; N10 on C11 equatorial; C17 on C16 equatorial | 0.117 |
| 3 | C1-N2-C3-O4 51°; N2-C1-C8-C9 138°; C1 on C8 axial; N12 on C11 equatorial; C15 on C16 equatorial; N10 on C11 equatorial; C17 on C16 equatorial | 0.154 |
| 4 | C1-N2-C3-O4 -49°; N2-C1-C8-C9 110°; C1 on C8 axial; N12 on C11 equatorial; C15 on C16 equatorial; N10 on C11 equatorial; C17 on C16 equatorial | 0.174 |
| 5 | C1-N2-C3-O4 -52°; N2-C1-C8-C9 128°; C1 on C8 axial; N12 on C11 equatorial; C15 on C16 equatorial; N10 on C11 equatorial; C17 on C16 equatorial | 0.177 |

C(=N/[C@H]1OCCS1)/[C@H]1CN[C@@H]2NCCC[C@H]2C1:

| conformer | shape | relative energy (eV) |
| --- | --- | --- |
| 1 | C1-N2-C3-O4 169°; N2-C1-C8-C9 114°; C1 on C8 equatorial; N12 on C11 equatorial; C15 on C16 equatorial; N10 on C11 equatorial; C17 on C16 equatorial | 0.000 |
| 2 | C1-N2-C3-O4 167°; N2-C1-C8-C9 111°; C1 on C8 equatorial; N12 on C11 equatorial; C15 on C16 equatorial; N10 on C11 equatorial; C17 on C16 equatorial | 0.021 |
| 3 | C1-N2-C3-O4 174°; N2-C1-C8-C9 114°; C1 on C8 equatorial; N12 on C11 equatorial; C15 on C16 equatorial; N10 on C11 equatorial; C17 on C16 equatorial | 0.104 |
| 4 | C1-N2-C3-O4 -49°; N2-C1-C8-C9 106°; C1 on C8 equatorial; N12 on C11 equatorial; C15 on C16 equatorial; N10 on C11 equatorial; C17 on C16 equatorial | 0.138 |

C(=N/[C@H]1OCCS1)/[C@H]1CN[C@@H]2NCCC[C@@H]2C1:

| conformer | shape | relative energy (eV) |
| --- | --- | --- |
| 1 | C1-N2-C3-O4 165°; N2-C1-C8-C9 111° | 0.000 |
| 2 | C1-N2-C3-O4 167°; N2-C1-C8-C9 115° | 0.013 |
| 3 | C1-N2-C3-O4 -53°; N2-C1-C8-C9 124° | 0.091 |

C(=N/[C@H]1OCCS1)/[C@@H]1CN[C@@H]2NCCC[C@H]2C1:

| conformer | shape | relative energy (eV) |
| --- | --- | --- |
| 1 | C1-N2-C3-O4 169°; N2-C1-C8-C9 -127° | 0.000 |
| 2 | C1-N2-C3-O4 169°; N2-C1-C8-C9 -118° | 0.002 |
| 3 | C1-N2-C3-O4 177°; N2-C1-C8-C9 -126° | 0.056 |
| 4 | C1-N2-C3-O4 -49°; N2-C1-C8-C9 -126° | 0.103 |
| 5 | C1-N2-C3-O4 64°; N2-C1-C8-C9 -105° | 0.145 |

C(=N\[C@H]1Oc2nnsc21)/c1nnc[nH]1:

| conformer | shape | relative energy (eV) |
| --- | --- | --- |
| 1 | C1-N2-C3-O4 4°; N2-C1-C10-N11 -180° | 0.000 |
| 2 | C1-N2-C3-O4 133°; N2-C1-C10-N11 -180° | 0.107 |
| 3 | C1-N2-C3-O4 4°; N2-C1-C10-N11 -2° | 0.268 |

C(=N\C1SCCCS1)/c1nnn[nH]1:

| conformer | shape | relative energy (eV) |
| --- | --- | --- |
| 1 | C1-N2-C3-S4 -63°; N2-C1-C9-N10 -180°; N2 on C3 equatorial | 0.000 |
| 2 | C1-N2-C3-S4 118°; N2-C1-C9-N10 180°; N2 on C3 equatorial | 0.005 |
| 3 | C1-N2-C3-S4 126°; N2-C1-C9-N10 -179° | 0.024 |
| 4 | C1-N2-C3-S4 -127°; N2-C1-C9-N10 -179° | 0.057 |
| 5 | C1-N2-C3-S4 -28°; N2-C1-C9-N10 -179° | 0.173 |